Heats of reaction, computed (gas phase, 298.15 K, machine-learned potential, ±3 kJ/mol)

reaction: type; ΔH (kJ/mol)
- C=CC=C(C=O)OC(C)=O + 1,3-butadiene (C=CC=C) ⇌ CC(=O)OC(C=O)=CC1CC=CCC1: Diels-Alder reaction with 1,3-butadiene; -152.0
- C=CC=C(C=O)OC(C)=O + hydrogen ([H][H]) ⇌ CCC=C(C=O)OC(C)=O: hydrogenation of the C=C bond; -112.1
- C=CC=C(C=O)OC(C)=O + hydrogen chloride (Cl) ⇌ C=CC(Cl)C(C=O)OC(C)=O: addition of hydrogen chloride to the C=C bond; -22.0
- C=CC=C(C=O)OC(C)=O + methylamine (CN) ⇌ C=CC=C(C=NC)OC(C)=O + water (O): imine formation with methylamine; -24.9
- C=CC=C(C=O)Oc1ccccc1 + hydrogen ([H][H]) ⇌ C=CC=C(CO)Oc1ccccc1: hydrogenation of the C=O bond; -65.0
- C=CC=C(C=O)Oc1ccccc1 + hydrogen peroxide (OO) ⇌ C=CC=C(Oc1ccccc1)C(=O)O + water (O): oxidation of the C(=O)-H group with hydrogen peroxide; -358.9
- C=CC=C(C=O)Oc1ccccc1 + water (O) ⇌ C=CC(O)C(C=O)Oc1ccccc1: addition of water to the C=C bond; -6.3
- C=CC=C(C=O)Oc1ccccc1 + water (O) ⇌ CC(O)C=C(C=O)Oc1ccccc1: addition of water to the C=C bond; -28.8
- C=CC=C(C=O)P(C)C + 1,3-butadiene (C=CC=C) ⇌ C=CC1CC=CCC1(C=O)P(C)C: Diels-Alder reaction with 1,3-butadiene; -131.0
- C=CC=C(C=O)P(C)C + hydrogen ([H][H]) ⇌ CCC=C(C=O)P(C)C: hydrogenation of the C=C bond; -109.6
- C=CC=C(C=O)P(C)C + hydrogen ([H][H]) ⇌ C=CCC(C=O)P(C)C: hydrogenation of the C=C bond; -88.2
- C=CC=C(C=O)P(C)C + hydrogen bromide (Br) ⇌ CP(C)C(C=O)=CCCBr: addition of hydrogen bromide to the C=C bond; -41.0